# Conformers, computed (isolated molecules, atoms numbered as in the SMILES, hydrogens last, machine-learned potential, ±0.4 kJ/mol)

## C[S@](=O)/C=C/c1ccc(Cl)cc1

conformer	shape	ΔE (kJ/mol)
1	C1-S2-C4-C5 118°; C4-C5-C6-C7 178°	0.0
2	C1-S2-C4-C5 117°; C4-C5-C6-C7 -13°	0.1
3	C1-S2-C4-C5 -120°; C4-C5-C6-C7 3°	7.0

## COC(=O)c1cccc(N(C)C)n1

conformer	shape	ΔE (kJ/mol)
1	C1-O2-C3-O4 0°; O2-C3-C5-C6 178°; C8-C9-N10-C11 -165°	0.0
2	C1-O2-C3-O4 0°; O2-C3-C5-C6 1°; C8-C9-N10-C11 -166°	3.5

## C/C=C/C(=O)CB(O)O

conformer	shape	ΔE (kJ/mol)
1	C2-C3-C4-O5 -177°; C3-C4-C6-B7 174°; C4-C6-B7-O8 -175°; C6-B7-O8-H17 -179°; C6-B7-O9-H18 -1°; hydrogen bond O9-H···O5 1.84 Å	0.0
2	C2-C3-C4-O5 174°; C3-C4-C6-B7 -152°; C4-C6-B7-O8 -21°; C6-B7-O8-H17 3°; C6-B7-O9-H18 -2°; hydrogen bond O8-H···O5 1.87 Å	14.1
3	C2-C3-C4-O5 176°; C3-C4-C6-B7 -139°; C4-C6-B7-O8 -27°; C6-B7-O8-H17 2°; C6-B7-O9-H18 -2°; hydrogen bond O8-H···O5 1.91 Å	14.1
4	C2-C3-C4-O5 0°; C3-C4-C6-B7 -139°; C4-C6-B7-O8 -26°; C6-B7-O8-H17 2°; C6-B7-O9-H18 -2°; hydrogen bond O8-H···O5 1.91 Å	14.3